Calculated enthalpies of isomers of C8H15NOS (gas phase, 298.15 K, machine-learned potential, ±0.02 eV)

isomer: relative enthalpy (eV)
- CS[C@@H]1CCC[C@@H](C(N)=O)C1: 0.000
- CN(C)/C=C/[C@@H]1C[C@H]1[S@](C)=O: 3.331